Bond strengths of CCC(CC=O)c1ccco1 (computed, isolated molecules, 298.15 K, from a machine-learned potential, ±0.5 kcal/mol):

bond: radicals formed | bond dissociation enthalpy (kcal/mol)
C-C: CC[CH]c1ccco1 + [CH2]C=O | 67.9
C-C: ethyl radical, [CH2]C + O=CC[CH]c1ccco1 | 73.6
C-H: CC[C](CC=O)c1ccco1 + hydrogen atom, [H] | 83.6
C-C: [CH2]C(CC)c1ccco1 + formyl radical, [CH]=O | 84.6
C-H: CCC(C[C]=O)c1ccco1 + hydrogen atom, [H] | 89.2
C-C: methyl radical, [CH3] + [CH2]C(CC=O)c1ccco1 | 91.0
C-H: CCC([CH]C=O)c1ccco1 + hydrogen atom, [H] | 91.1
C-H: C[CH]C(CC=O)c1ccco1 + hydrogen atom, [H] | 99.9
C-H: [CH2]CC(CC=O)c1ccco1 + hydrogen atom, [H] | 102.0
C-C: CC[CH]CC=O + [c]1ccco1 | 111.3
C-H: CCC(CC=O)c1cc[c]o1 + hydrogen atom, [H] | 119.7
C-H: CCC(CC=O)c1c[c]co1 + hydrogen atom, [H] | 119.7
C-H: CCC(CC=O)c1[c]cco1 + hydrogen atom, [H] | 120.0